Tautomers (calculated, isolated molecules, 298.15 K, ±0.02 eV)

tautomer A: tautomer B | ΔH (A to B) (eV) | ΔG (A to B) (eV) | B at equilibrium (%)
- C=C(O)OOCc1ccc(C(F)(F)F)cc1: CC(=O)OOCc1ccc(C(F)(F)F)cc1 | -1.124 | -1.119 | >99
- O=c1[nH]c2ccc(CO)cc2[nH]1: OCc1ccc2nc(O)[nH]c2c1 | 0.493 | 0.502 | <1
- OCc1ccc2[nH]c(O)nc2c1: OCc1ccc2nc(O)[nH]c2c1 | -0.002 | -0.003 | 53
- COC(=O)N1CCC(N=C(C)O)C1: COC(=O)N1CCC(NC(C)=O)C1 | -0.550 | -0.576 | >99
- C=C(O)NC1CCN(C(=O)OC)C1: COC(=O)N1CCC(NC(C)=O)C1 | -1.072 | -1.111 | >99
- C#CC(N)=C(O)OCNC(=C)O: C#CC(N)C(=O)OCNC(C)=O | -1.789 | -1.866 | >99
- C#CC(=N)C(O)OCNC(=C)O: C#CC(N)C(=O)OCNC(C)=O | -1.784 | -1.828 | >99
- C#CC(N)C(=O)OCN=C(C)O: C#CC(N)C(=O)OCNC(C)=O | -0.626 | -0.637 | >99
- C#CC(N)=C(O)OCNC(C)=O: C#CC(N)C(=O)OCNC(C)=O | -0.713 | -0.734 | >99
- OC(Br)=CC(O)=CS: O=C(C=C(O)Br)CS | -0.513 | -0.514 | >99
- O=C(Br)CC(O)C=S: O=C(C=C(O)Br)CS | -0.271 | -0.256 | >99
- OC(Br)=CC(O)C=S: O=C(C=C(O)Br)CS | -0.983 | -0.997 | >99
- O=C(Br)C=C(O)CS: O=C(C=C(O)Br)CS | 0.302 | 0.306 | <1
- OCCC=C(O)SCc1ccco1: O=C(CCCO)SCc1ccco1 | -0.784 | -0.766 | >99
- O=C(O)c1cc(Br)[nH]n1: O=C(O)c1cc(Br)n[nH]1 | -0.100 | -0.103 | 98
- O=C(O)C1C=C(Br)N=N1: O=C(O)c1cc(Br)n[nH]1 | -1.433 | -1.423 | >99
- OC(O)=C1C=C(Br)N=N1: O=C(O)c1cc(Br)n[nH]1 | -1.338 | -1.348 | >99
- CC(C)(C)COC(O)C(N)=C1CC1: CC(C)(C)COC(=O)C(N)C1CC1 | -1.353 | -1.333 | >99
- CC(C)(C)COC(O)=C(N)C1CC1: CC(C)(C)COC(=O)C(N)C1CC1 | -1.103 | -1.097 | >99
- CC(C)(C)COC(O)C(=N)C1CC1: CC(C)(C)COC(=O)C(N)C1CC1 | -0.756 | -0.757 | >99
- CCC1CC(=CO)OC1=O: CCC1CC(C=O)OC1=O | -0.223 | -0.242 | >99
- CCC1=C(O)OC(=CO)C1: CCC1CC(C=O)OC1=O | -1.276 | -1.243 | >99
- CCC1=C(O)OC(C=O)C1: CCC1CC(C=O)OC1=O | -1.007 | -0.981 | >99
- CSC=C(O)OCN: CSCC(=O)OCN | -0.850 | -0.872 | >99
- C=CCNC(O)=C(CC=O)Cc1ccccc1: C=CCNC(=O)C(CC=O)Cc1ccccc1 | -1.071 | -1.104 | >99
- C=CCNC(=O)C(C=CO)Cc1ccccc1: C=CCNC(=O)C(CC=O)Cc1ccccc1 | -0.274 | -0.335 | >99
- C=CCNC(O)=C(C=CO)Cc1ccccc1: C=CCNC(=O)C(CC=O)Cc1ccccc1 | -1.290 | -1.328 | >99
- C=CCN=C(O)C(C=CO)Cc1ccccc1: C=CCNC(=O)C(CC=O)Cc1ccccc1 | -1.030 | -1.087 | >99